Bonds broken and formed (calculated, gas phase, 298.15 K, bond dissociation enthalpies in kcal/mol, from a machine-learned potential, ±0.7 kcal/mol)

C#CCOC1(OC)CCc2cc(C(F)(F)F)c(N)cc2S1 + water (O) -> hydroxyacetylene (C#CO) + COC1(OC)CCc2cc(C(F)(F)F)c(N)cc2S1: ΔH 18.7 kcal/mol
  broken: C-C in C#CCOC1(OC)CCc2cc(C(F)(F)F)c(N)cc2S1 119.3, O-H in water (O) 118.6
  formed: C-O in hydroxyacetylene (C#CO) 122.4, C-H in COC1(OC)CCc2cc(C(F)(F)F)c(N)cc2S1 96.8